Enthalpies of homolysis, computed (gas phase, 298.15 K, some bonds left out, ±0.02 eV)

COCC(O)CP(C)(C)=O:

bond: radicals formed, enthalpy of homolysis (eV)
C-O: [CH3] + CP(C)(=O)CC(O)C[O], 3.618
C-O: C[O] + [CH2]C(O)CP(C)(C)=O, 3.793
C-C: [CH2]OC + CP(C)(=O)C[CH]O, 3.562
C-O: COC[CH]CP(C)(C)=O + [OH], 4.287
C-C: COC[CH]O + [CH2]P(C)(C)=O, 3.900
C-P: [CH2]C(O)COC + C[P](C)=O, 3.850
C-P: COCC(O)C[P](C)=O + [CH3], 3.803
C-H: [CH2]OCC(O)CP(C)(C)=O + [H], 4.191
C-H: CO[CH]C(O)CP(C)(C)=O + [H], 4.172
C-H: COC[C](O)CP(C)(C)=O + [H], 3.999
O-H: COCC([O])CP(C)(C)=O + [H], 4.719
C-H: COCC(O)[CH]P(C)(C)=O + [H], 4.348
C-H: [CH2]P(C)(=O)CC(O)COC + [H], 4.476

Cc1nncn1C(N)=O:

C-C: [CH3] + NC(=O)n1[c]nnc1, 4.801
C-N: Cc1nncn1[C]=O + [NH2], 4.357
C-H: [CH2]c1nncn1C(N)=O + [H], 4.002
C-H: Cc1nn[c]n1C(N)=O + [H], 5.026
N-H: Cc1nncn1C([NH])=O + [H], 4.819

CCNC(=O)C(CCN)c1ccccc1:

C-C: [CH3] + [CH2]NC(=O)C(CCN)c1ccccc1, 3.610
C-N: [CH2]C + [NH]C(=O)C(CCN)c1ccccc1, 4.153
C-N: CC[NH] + NCCC([C]=O)c1ccccc1, 4.216
C-C: CCN[C]=O + NCC[CH]c1ccccc1, 3.302
C-C: CCNC(=O)[CH]c1ccccc1 + [CH2]CN, 3.309
C-C: [CH2]C(C(=O)NCC)c1ccccc1 + [CH2]N, 3.598
C-N: [CH2]CC(C(=O)NCC)c1ccccc1 + [NH2], 3.726
C-C: CCNC(=O)[CH]CCN + [c]1ccccc1, 4.221
C-H: [CH2]CNC(=O)C(CCN)c1ccccc1 + [H], 4.411
C-H: C[CH]NC(=O)C(CCN)c1ccccc1 + [H], 4.079
N-H: CC[N]C(=O)C(CCN)c1ccccc1 + [H], 4.649
C-H: CCNC(=O)[C](CCN)c1ccccc1 + [H], 3.806
C-H: CCNC(=O)C([CH]CN)c1ccccc1 + [H], 4.297
C-H: CCNC(=O)C(C[CH]N)c1ccccc1 + [H], 3.917
N-H: CCNC(=O)C(CC[NH])c1ccccc1 + [H], 4.286
C-H: CCNC(=O)C(CCN)c1[c]cccc1 + [H], 4.866
C-H: CCNC(=O)C(CCN)c1c[c]ccc1 + [H], 4.846
C-H: CCNC(=O)C(CCN)c1cc[c]cc1 + [H], 4.857

CN=C(C)[SiH3]:

C-N: [CH3] + CC(=[N])[SiH3], 2.891
C-C: CN=[C][SiH3] + [CH3], 3.434
C-Si: C[C]=NC + [SiH3], 3.330
C-H: [CH2]N=C(C)[SiH3] + [H], 3.725
C-H: [CH2]C([SiH3])=NC + [H], 3.871
Si-H: CN=C(C)[SiH2] + [H], 3.846

Clc1ccc(CSCc2ccncc2)cc1:

C-Cl: [Cl] + [c]1ccc(CSCc2ccncc2)cc1, 4.210
C-C: Clc1cc[c]cc1 + [CH2]SCc1ccncc1, 4.272
C-S: [CH2]c1ccc(Cl)cc1 + [S]Cc1ccncc1, 2.808
C-S: [S]Cc1ccc(Cl)cc1 + [CH2]c1ccncc1, 2.847
C-C: [CH2]SCc1ccc(Cl)cc1 + [c]1ccncc1, 4.219
C-H: Clc1[c]cc(CSCc2ccncc2)cc1 + [H], 4.960
C-H: Clc1c[c]c(CSCc2ccncc2)cc1 + [H], 4.907
C-H: Clc1ccc([CH]SCc2ccncc2)cc1 + [H], 3.771
C-H: Clc1ccc(CS[CH]c2ccncc2)cc1 + [H], 3.694
C-H: Clc1ccc(CSCc2[c]cncc2)cc1 + [H], 4.920
C-H: Clc1ccc(CSCc2c[c]ncc2)cc1 + [H], 4.648

O=C(CO)NCO:

C-C: O=[C]NCO + [CH2]O, 3.768
C-O: [CH2]C(=O)NCO + [OH], 3.959
C-N: O=[C]CO + [NH]CO, 4.321
C-N: [NH]C(=O)CO + [CH2]O, 4.275
C-O: [CH2]NC(=O)CO + [OH], 4.025
C-H: O=C([CH]O)NCO + [H], 3.659
O-H: [O]CC(=O)NCO + [H], 4.586
N-H: O=C(CO)[N]CO + [H], 4.734
C-H: O=C(CO)N[CH]O + [H], 4.021
O-H: [O]CNC(=O)CO + [H], 4.667

c1ccc(Cc2cc(-c3ccccc3)on2)cc1:

C-C: [c]1ccccc1 + [CH2]c1cc(-c2ccccc2)on1, 4.091
C-C: [CH2]c1ccccc1 + [c]1cc(-c2ccccc2)on1, 4.224
C-C: [c]1cc(Cc2ccccc2)no1 + [c]1ccccc1, 5.469
C-H: [c]1ccc(Cc2cc(-c3ccccc3)on2)cc1 + [H], 4.896
C-H: [c]1cccc(Cc2cc(-c3ccccc3)on2)c1 + [H], 4.881
C-H: [c]1ccccc1Cc1cc(-c2ccccc2)on1 + [H], 4.882
C-H: [CH](c1ccccc1)c1cc(-c2ccccc2)on1 + [H], 3.668
C-H: [c]1c(Cc2ccccc2)noc1-c1ccccc1 + [H], 5.247
C-H: [c]1ccccc1-c1cc(Cc2ccccc2)no1 + [H], 4.898
C-H: [c]1cccc(-c2cc(Cc3ccccc3)no2)c1 + [H], 4.897
C-H: [c]1ccc(-c2cc(Cc3ccccc3)no2)cc1 + [H], 4.902

CSc1cccc2ccc([N+](=O)[O-])cc12:

C-S: [CH3] + O=[N+]([O-])c1ccc2cccc([S])c2c1, 2.872
C-S: C[S] + O=[N+]([O-])c1ccc2ccc[c]c2c1, 3.752
C-H: [CH2]Sc1cccc2ccc([N+](=O)[O-])cc12 + [H], 4.107
C-H: CSc1[c]ccc2ccc([N+](=O)[O-])cc12 + [H], 4.924
C-H: CSc1c[c]cc2ccc([N+](=O)[O-])cc12 + [H], 4.896
C-H: CSc1cc[c]c2ccc([N+](=O)[O-])cc12 + [H], 4.925
C-H: CSc1cccc2[c]cc([N+](=O)[O-])cc12 + [H], 4.929
C-H: CSc1cccc2c[c]c([N+](=O)[O-])cc12 + [H], 5.017
C-H: CSc1cccc2ccc([N+](=O)[O-])[c]c12 + [H], 5.005
C-N: CSc1cccc2cc[c]cc12 + O=[N+][O-], 3.193